**Bond dissociation enthalpies, calculated (gas phase, 298.15 K, machine-learned potential, ±0.03 eV)**

CS(=O)(=O)C1CCCC(C(=O)N=[N+]=[N-])C1:

bond	radicals formed	bond dissociation enthalpy (eV)
C-S	[CH3] + [N-]=[N+]=NC(=O)C1CCCC([S](=O)=O)C1	3.111
C-S	C[S](=O)=O + [N-]=[N+]=NC(=O)C1C[CH]CCC1	3.138
C-C	CS(=O)(=O)C1C[CH]CCC1 + [N-]=[N+]=N[C]=O	3.885
C-N	CS(=O)(=O)C1CCCC([C]=O)C1 + [N]=[N+]=[N-]	3.415
C-H	[CH2]S(=O)(=O)C1CCCC(C(=O)N=[N+]=[N-])C1 + [H]	4.517
C-H	CS(=O)(=O)[C]1CCCC(C(=O)N=[N+]=[N-])C1 + [H]	4.235
C-H	CS(=O)(=O)C1[CH]CCC(C(=O)N=[N+]=[N-])C1 + [H]	4.357
C-H	CS(=O)(=O)C1C[CH]CC(C(=O)N=[N+]=[N-])C1 + [H]	4.309
C-H	CS(=O)(=O)C1CC[CH]C(C(=O)N=[N+]=[N-])C1 + [H]	4.339
C-H	CS(=O)(=O)C1CCC[C](C(=O)N=[N+]=[N-])C1 + [H]	3.904
C-H	CS(=O)(=O)C1[CH]C(C(=O)N=[N+]=[N-])CCC1 + [H]	4.380

CS(=O)(=O)C1CCCC(C(=O)O)C1:

bond	radicals formed	bond dissociation enthalpy (eV)
C-S	[CH3] + O=C(O)C1CCCC([S](=O)=O)C1	3.109
C-S	C[S](=O)=O + O=C(O)C1C[CH]CCC1	3.146
C-C	CS(=O)(=O)C1C[CH]CCC1 + O=[C]O	3.999
C-O	CS(=O)(=O)C1CCCC([C]=O)C1 + [OH]	4.753
C-H	[CH2]S(=O)(=O)C1CCCC(C(=O)O)C1 + [H]	4.516
C-H	CS(=O)(=O)[C]1CCCC(C(=O)O)C1 + [H]	4.204
C-H	CS(=O)(=O)C1[CH]CCC(C(=O)O)C1 + [H]	4.356
C-H	CS(=O)(=O)C1C[CH]CC(C(=O)O)C1 + [H]	4.309
C-H	CS(=O)(=O)C1CC[CH]C(C(=O)O)C1 + [H]	4.373
C-H	CS(=O)(=O)C1CCC[C](C(=O)O)C1 + [H]	3.975
O-H	CS(=O)(=O)C1CCCC(C([O])=O)C1 + [H]	4.764
C-H	CS(=O)(=O)C1[CH]C(C(=O)O)CCC1 + [H]	4.387

CS(=O)(=O)C1CCCC(C(F)(F)F)C1:

bond	radicals formed	bond dissociation enthalpy (eV)
C-S	[CH3] + O=[S](=O)C1CCCC(C(F)(F)F)C1	3.101
C-S	C[S](=O)=O + FC(F)(F)C1C[CH]CCC1	3.092
C-C	CS(=O)(=O)C1C[CH]CCC1 + F[C](F)F	4.336
C-F	CS(=O)(=O)C1CCCC([C](F)F)C1 + [F]	5.533
C-H	[CH2]S(=O)(=O)C1CCCC(C(F)(F)F)C1 + [H]	4.524
C-H	CS(=O)(=O)[C]1CCCC(C(F)(F)F)C1 + [H]	4.220
C-H	CS(=O)(=O)C1[CH]CCC(C(F)(F)F)C1 + [H]	4.325
C-H	CS(=O)(=O)C1C[CH]CC(C(F)(F)F)C1 + [H]	4.315
C-H	CS(=O)(=O)C1CC[CH]C(C(F)(F)F)C1 + [H]	4.357
C-H	CS(=O)(=O)C1CCC[C](C(F)(F)F)C1 + [H]	4.324
C-H	CS(=O)(=O)C1[CH]C(C(F)(F)F)CCC1 + [H]	4.263